Isomers (calculated, isolated molecules, 298.15 K):

C11H15NO2S2 (±3 kJ/mol)

isomer: relative enthalpy (kJ/mol)
- CSCNS(=O)(=O)c1cccc(C2CC2)c1: 110
- NS(=O)(=O)[C@@H]1CC[C@H]1SCc1ccccc1: 50
- CSc1cccc(S(=O)(=O)NCC2CC2)c1: 110
- CCN(c1ccccc1)S(=O)(=O)C1(S)CC1: 105
- O=S(=O)(N[C@@H]1CCCCS1)c1ccccc1: 5
- O=S(=O)(N[C@@H]1CCCSC1)c1ccccc1: 0

C9H8N2O2S (±3 kJ/mol)

- CC(=O)Oc1cc(-c2cccs2)[nH]n1: 149
- CSc1nc2ccc(C(=O)O)cc2[nH]1: 0
- CC(=O)Oc1cc(-c2cccs2)n[nH]1: 148
- NS(=O)(=O)c1cccc2cnccc12: 116

C8H10F2O (±0.9 kJ/mol)

- OC[C@H]1C=C[C@H](C(F)F)C=C1: 1
- OC[C@H]1C=C[C@@H](C(F)F)C=C1: 0

C10H10FNO (±1 kJ/mol)

- C=C(CO/C=C\F)c1ccncc1: 0
- C=C(CO/C=C/F)c1ccncc1: 3